Computed electron affinities of radicals (isolated molecules, 298.15 K, ±2 kJ/mol)

radical: anion, electron affinity (kJ/mol)
- COC1=CC[CH]S1(=O)=O: COC1=CC[CH-]S1(=O)=O, 182